**Conformers of C=C(C)COC(=O)/C=C/OC(F)(F)F (calculated, isolated molecules, atoms numbered as in the SMILES, hydrogens last, ±0.1 kcal/mol)**

conformer: shape | energy above the lowest (kcal/mol)
1: C1-C2-C4-O5 -122°; C2-C4-O5-C6 -177°; C4-O5-C6-O7 1°; O5-C6-C8-C9 179°; C8-C9-O10-C11 179° | 0.00
2: C1-C2-C4-O5 123°; C2-C4-O5-C6 176°; C4-O5-C6-O7 0°; O5-C6-C8-C9 179°; C8-C9-O10-C11 176° | 0.01
3: C1-C2-C4-O5 2°; C2-C4-O5-C6 89°; C4-O5-C6-O7 2°; O5-C6-C8-C9 178°; C8-C9-O10-C11 179° | 0.23
4: C1-C2-C4-O5 0°; C2-C4-O5-C6 179°; C4-O5-C6-O7 0°; O5-C6-C8-C9 -180°; C8-C9-O10-C11 -179° | 0.25
5: C1-C2-C4-O5 -120°; C2-C4-O5-C6 -177°; C4-O5-C6-O7 1°; O5-C6-C8-C9 0°; C8-C9-O10-C11 178° | 0.49